# Electron affinities of radicals (calculated, gas phase, 298.15 K, ±0.6 kcal/mol)

radical,anion,electron affinity (kcal/mol)
O=C([CH]c1cccs1)C(=O)Cc1ccncc1,O=C([CH-]c1cccs1)C(=O)Cc1ccncc1,60.4
O=C([CH]c1ccncc1)C(=O)Cc1cccs1,O=C([CH-]c1ccncc1)C(=O)Cc1cccs1,71.0